A distorted molecule, computed positions (Å), displacements from the relaxed shape (Å), forces (eV/Å, ±0.009) and work on the way back, half of force times distance (eV). Atoms in the order of the SMILES, hydrogens last

[N-]=[N+]=NC(=O)c1ccc(N)o1

Positions:
N1 4.633 -0.882 1.129
N2 3.659 -0.677 0.756
N3 2.563 -0.618 0.046
C4 1.655 -0.061 0.754
O5 1.802 0.351 1.925
C6 0.286 -0.063 0.107
C7 -0.038 -0.589 -1.225
C8 -1.466 -0.310 -1.412
C9 -1.705 0.298 -0.179
N10 -2.935 0.910 0.504
O11 -0.683 0.527 0.648
H12 0.560 -0.894 -1.752
H13 -2.124 -0.491 -2.213
H14 -3.754 1.136 -0.355
H15 -2.931 1.418 1.097

Displacements:
N1 -0.096 -0.117 -0.017
N2 -0.055 0.027 0.089
N3 -0.067 0.068 -0.007
C4 0.058 0.012 -0.077
O5 0.036 -0.028 -0.014
C6 -0.064 0.016 0.007
C7 -0.030 -0.057 -0.090
C8 -0.075 -0.059 -0.120
C9 0.065 -0.061 -0.052
N10 0.043 0.109 0.155
O11 0.058 0.053 -0.078
H12 -0.092 0.114 0.085
H13 -0.103 -0.020 -0.078
H14 -0.123 0.067 0.012
H15 -0.032 -0.069 0.015

Forces:
N1 7.181 -1.252 3.055
N2 -7.460 0.900 -3.988
N3 4.554 -1.964 -2.132
C4 -5.684 2.484 4.223
O5 -0.140 -0.196 -1.396
C6 5.826 -3.275 -5.356
C7 -11.152 7.258 12.695
C8 2.653 0.755 3.523
C9 -5.608 3.415 1.821
N10 -1.976 -16.429 -23.633
O11 -3.056 0.504 1.064
H12 10.961 -6.090 -10.037
H13 -0.523 -0.179 -0.493
H14 3.333 -0.730 3.842
H15 1.093 14.802 16.810

Work:
N1 0.297
N2 -0.040
N3 0.212
C4 0.313
O5 -0.010
C6 0.231
C7 0.611
C8 0.333
C9 0.334
N10 2.769
O11 0.117
H12 1.278
H13 -0.048
H14 0.206
H15 0.402

Sum of the work: 7.006 eV. Energy above the relaxed shape: 6.287 eV